Bond lengths and angles of N#C/C=C/[C@H](O)Cl (calculated, isolated molecules, atoms numbered as in the SMILES, hydrogens last):

bond	length (Å)
N1#C2	1.158
C2-C3	1.429
C3=C4	1.335
C4-C5	1.488
C5-O6	1.379
C5-Cl7	1.816

angle	value (degrees)
N1-C2-C3	179.1
C2-C3-C4	121.4
C3-C4-C5	122.5
C4-C5-O6	110.3
C4-C5-Cl7	107.8
O6-C5-Cl7	111.2